Deprotonation enthalpies of CC(=O)Nc1cc(C=O)no1, calculated (isolated molecules, 298.15 K, ±2 kJ/mol)

ion formed: atom | deprotonation enthalpy (kJ/mol)
- CC(=O)[N-]c1cc(C=O)no1: N | 1378
- [CH2-]C(=O)Nc1cc(C=O)no1: C | 1481